Electron affinities of radicals, calculated (isolated molecules, 298.15 K, ±2 kJ/mol):

radical: anion, electron affinity (kJ/mol)
- CN=C([SiH3])[CH]C#N: CN=C([SiH3])[CH-]C#N, 240
- N#C[CH]C(=O)CC(N)=O: N#C[CH-]C(=O)CC(N)=O, 316
- N#CCC(=O)[CH]C(N)=O: N#CCC(=O)[CH-]C(N)=O, 332
- N#CCC(=O)CC([NH])=O: N#CCC(=O)CC([NH-])=O, 354